Conformers, computed (gas phase, atoms numbered as in the SMILES, hydrogens last, ±0.1 kcal/mol)

**CO/C=C\C=C/CC(=O)O**

conformer: shape, ΔE (kcal/mol)
1: C1-O2-C3-C4 176°; C3-C4-C5-C6 177°; C5-C6-C7-C8 85°; C6-C7-C8-O9 -103°; C7-C8-O10-H20 -177°, 0.00
2: C1-O2-C3-C4 179°; C3-C4-C5-C6 -179°; C5-C6-C7-C8 144°; C6-C7-C8-O9 11°; C7-C8-O10-H20 -179°, 0.00
3: C1-O2-C3-C4 180°; C3-C4-C5-C6 177°; C5-C6-C7-C8 94°; C6-C7-C8-O9 -110°; C7-C8-O10-H20 -178°, 0.06
4: C1-O2-C3-C4 167°; C3-C4-C5-C6 -47°; C5-C6-C7-C8 107°; C6-C7-C8-O9 -154°; C7-C8-O10-H20 178°, 1.09
5: C1-O2-C3-C4 167°; C3-C4-C5-C6 53°; C5-C6-C7-C8 -122°; C6-C7-C8-O9 -112°; C7-C8-O10-H20 3°, 1.61

**CO/C=C\C=C\CC(=O)O**

1: C1-O2-C3-C4 -172°; C3-C4-C5-C6 -179°; C5-C6-C7-C8 130°; C6-C7-C8-O9 12°; C7-C8-O10-H20 -179°, 0.00
2: C1-O2-C3-C4 -171°; C3-C4-C5-C6 180°; C5-C6-C7-C8 -129°; C6-C7-C8-O9 -13°; C7-C8-O10-H20 178°, 0.01
3: C1-O2-C3-C4 -165°; C3-C4-C5-C6 -177°; C5-C6-C7-C8 11°; C6-C7-C8-O9 34°; C7-C8-O10-H20 -177°, 2.21
4: C1-O2-C3-C4 173°; C3-C4-C5-C6 179°; C5-C6-C7-C8 106°; C6-C7-C8-O9 149°; C7-C8-O10-H20 5°, 2.60
5: C1-O2-C3-C4 -1°; C3-C4-C5-C6 -178°; C5-C6-C7-C8 -126°; C6-C7-C8-O9 -11°; C7-C8-O10-H20 178°, 3.00

**CCc1c(C(=O)OC)ncnc1[Si](C)(C)CNN**

1: C1-C2-C3-C4 -73°; C3-C4-C5-O6 -45°; C4-C5-O7-C8 178°; N11-C12-Si13-C14 124°; C12-Si13-C16-N17 59°, 0.00
2: C1-C2-C3-C4 -72°; C3-C4-C5-O6 -47°; C4-C5-O7-C8 178°; N11-C12-Si13-C14 117°; C12-Si13-C16-N17 -101°, 1.54
3: C1-C2-C3-C4 -73°; C3-C4-C5-O6 -45°; C4-C5-O7-C8 178°; N11-C12-Si13-C14 7°; C12-Si13-C16-N17 -166°, 2.65
4: C1-C2-C3-C4 -70°; C3-C4-C5-O6 -43°; C4-C5-O7-C8 178°; N11-C12-Si13-C14 -121°; C12-Si13-C16-N17 -80°, 2.90
5: C1-C2-C3-C4 -89°; C3-C4-C5-O6 41°; C4-C5-O7-C8 -178°; N11-C12-Si13-C14 134°; C12-Si13-C16-N17 -81°, 2.94

**C=C(C)COC(=N)CF**

1: C1-C2-C4-O5 -124°; C2-C4-O5-C6 -177°; C4-O5-C6-N7 0°; O5-C6-C8-F9 180°, 0.00
2: C1-C2-C4-O5 2°; C2-C4-O5-C6 -178°; C4-O5-C6-N7 0°; O5-C6-C8-F9 -180°, 0.19
3: C1-C2-C4-O5 0°; C2-C4-O5-C6 178°; C4-O5-C6-N7 2°; O5-C6-C8-F9 53°, 3.72
4: C1-C2-C4-O5 0°; C2-C4-O5-C6 179°; C4-O5-C6-N7 0°; O5-C6-C8-F9 1°, 4.46

**COCBc1ccc(N)cc1**

1: C1-O2-C3-B4 -178°; O2-C3-B4-C5 0°; C3-B4-C5-C6 179°; C7-C8-N9-H20 24°, 0.00
2: C1-O2-C3-B4 180°; O2-C3-B4-C5 -179°; C3-B4-C5-C6 -180°; C7-C8-N9-H20 159°, 1.59
3: C1-O2-C3-B4 78°; O2-C3-B4-C5 11°; C3-B4-C5-C6 5°; C7-C8-N9-H20 -160°, 1.66
4: C1-O2-C3-B4 71°; O2-C3-B4-C5 -179°; C3-B4-C5-C6 3°; C7-C8-N9-H20 -160°, 2.62

**C=C([C@H](F)[C@](C)(CC(F)(F)F)c1cc(C(C)=O)ccc1F)[N+](=O)[O-]**

1: C1-C2-C3-F4 36°; C2-C3-C5-C6 -58°; C3-C5-C7-C8 180°; C5-C7-C8-F9 173°; C3-C5-C12-C13 -100°, 0.00
2: C1-C2-C3-F4 26°; C2-C3-C5-C6 -180°; C3-C5-C7-C8 177°; C5-C7-C8-F9 -68°; C3-C5-C12-C13 -92°, 0.13
3: C1-C2-C3-F4 27°; C2-C3-C5-C6 -179°; C3-C5-C7-C8 177°; C5-C7-C8-F9 54°; C3-C5-C12-C13 -93°, 0.66
4: C1-C2-C3-F4 27°; C2-C3-C5-C6 57°; C3-C5-C7-C8 94°; C5-C7-C8-F9 69°; C3-C5-C12-C13 -116°, 1.19
5: C1-C2-C3-F4 7°; C2-C3-C5-C6 -111°; C3-C5-C7-C8 171°; C5-C7-C8-F9 47°; C3-C5-C12-C13 -112°, 1.65